Computed conformers of C[C@@H](CCOc1cnoc1)[C@H]1C[C@H](CN)CS1 (isolated molecules, atoms numbered as in the SMILES, hydrogens last, from a machine-learned potential, ±0.1 kcal/mol)

conformer: shape, energy above the lowest (kcal/mol)
- 1: C1-C2-C3-C4 -54°; C2-C3-C4-O5 -55°; C3-C4-O5-C6 179°; C4-O5-C6-C7 -179°; C1-C2-C11-C12 60°, 0.00
- 2: C1-C2-C3-C4 -59°; C2-C3-C4-O5 -57°; C3-C4-O5-C6 -179°; C4-O5-C6-C7 179°; C1-C2-C11-C12 60°, 0.03
- 3: C1-C2-C3-C4 -67°; C2-C3-C4-O5 74°; C3-C4-O5-C6 76°; C4-O5-C6-C7 -177°; C1-C2-C11-C12 58°, 0.71
- 4: C1-C2-C3-C4 -58°; C2-C3-C4-O5 -58°; C3-C4-O5-C6 180°; C4-O5-C6-C7 -180°; C1-C2-C11-C12 -51°, 0.75
- 5: C1-C2-C3-C4 -179°; C2-C3-C4-O5 -83°; C3-C4-O5-C6 168°; C4-O5-C6-C7 19°; C1-C2-C11-C12 -59°, 1.15